Computed forces (±0.009 eV/Å), one bond to hydrogen stretched or pressed. Atoms in the order of the SMILES, hydrogens last

molecule                 bond     relaxed length (Å)  length (Å)  force on H, away from its neighbour (eV/Å)  energy above the relaxed shape (eV)
Clc1ccc([C@@H]2CCO2)cc1  C10–H19  1.083               1.300       -4.144                                      0.551